Calculated positions (pm) and forces (nN, ±0.014), distorted molecules. Atoms in the order of the SMILES, hydrogens last

C=CCCN(C)/C=C\C(=O)O

Energy above the relaxed shape: 228 zJ

{"atoms": ["C", "C", "C", "C", "N", "C", "C", "C", "C", "O", "O", "H", "H", "H", "H", "H", "H", "H", "H", "H", "H", "H", "H", "H"],
 "positions": [[254.2, 123.6, 174.0], [181.7, 48.0, 98.2], [207.5, 29.1, -46.2], [94.2, 73.8, -134.0], [-31.5, 12.4, -106.6], [-45.3, -138.2, -149.8], [-120.7, 78.6, -30.5], [-235.8, 33.8, 33.7], [-245.5, -108.6, 92.8], [-159.9, -186.5, 103.0], [-363.7, -128.0, 141.2], [233.5, 132.3, 276.9], [335.3, 180.8, 136.5], [98.3, -6.4, 142.2], [227.0, -89.4, -68.6], [300.8, 78.6, -70.8], [126.9, 61.5, -240.0], [93.0, 183.9, -121.9], [8.4, -138.1, -239.9], [-9.5, -194.9, -64.7], [-147.9, -147.0, -160.0], [-102.4, 193.0, -37.7], [-302.7, 103.6, 67.0], [-364.0, -211.2, 176.7]],
 "forces": [[1.395, 1.682, 1.507], [-2.317, -2.582, -1.443], [1.22, -5.57, -0.411], [1.953, 2.033, -1.953], [-0.156, -2.717, -0.537], [1.76, 5.997, 4.26], [-1.968, 2.472, -0.199], [5.124, -4.956, -0.808], [-1.538, 9.406, -3.46], [5.854, -5.219, 0.408], [-4.417, 4.401, -0.696], [-0.3, 0.26, 1.651], [1.09, 0.571, -0.521], [0.083, 0.022, -0.218], [-0.629, 4.206, 0.979], [0.094, 0.263, -0.537], [-0.867, -0.474, 0.825], [-1.176, -0.648, 0.085], [1.105, -1.074, -1.742], [0.244, -0.824, -0.804], [-3.058, -1.063, -0.745], [-0.735, -3.128, 0.466], [-2.499, 2.433, 1.31], [-0.259, -5.489, 2.585]]}

C[S@](=O)/C=C(/O)Cc1ccc(Cl)cc1

Energy above the relaxed shape: 262 zJ

{"atoms": ["C", "S", "O", "C", "C", "O", "C", "C", "C", "C", "C", "Cl", "C", "C", "H", "H", "H", "H", "H", "H", "H", "H", "H", "H", "H"],
 "positions": [[41.9, -378.0, 225.8], [-36.2, -231.7, 138.0], [-79.8, -292.0, 1.9], [111.3, -145.4, 128.3], [107.7, -11.1, 111.6], [220.1, 51.5, 72.5], [-16.0, 63.5, 109.6], [-49.9, 127.0, -28.5], [-22.1, 257.2, -51.0], [-48.0, 316.6, -180.3], [-90.7, 227.0, -280.9], [-118.7, 293.8, -438.8], [-111.2, 92.8, -256.3], [-80.7, 47.6, -129.1], [-43.7, -456.7, 240.1], [86.8, -356.8, 322.4], [109.6, -426.3, 159.3], [202.9, -206.5, 102.2], [205.7, 131.5, 46.6], [-97.7, 8.8, 137.7], [2.6, 147.8, 176.9], [7.5, 318.5, 27.1], [-38.5, 423.5, -201.4], [-141.6, 27.0, -344.1], [-90.1, -63.4, -112.4]],
 "forces": [[-4.667, -1.707, 0.421], [-1.45, -4.762, -0.941], [1.614, 2.078, 3.202], [3.076, -0.148, -1.724], [1.172, -3.258, -2.13], [2.686, -12.071, 4.515], [1.163, 5.714, -1.757], [3.545, -0.288, 5.263], [-1.741, 3.689, -4.797], [0.125, -2.524, 1.474], [0.191, 2.588, 0.586], [-0.111, -0.257, 0.023], [0.154, -0.758, -2.69], [-3.095, -7.436, -4.045], [2.207, 2.608, -0.247], [-0.077, 0.583, -0.138], [1.13, 0.056, -1.055], [-1.589, 1.602, 0.845], [-2.47, 12.298, -3.836], [-2.902, -2.168, 1.76], [-0.899, 0.034, 0.398], [0.887, 1.881, 2.124], [0.21, -0.872, 0.293], [0.723, 1.246, 2.546], [0.117, 1.872, -0.09]]}